## Proton affinities (calculated, isolated molecules, 298.15 K, ±0.5 kcal/mol)

### CC=CC(=O)CCO

ion formed	atom	proton affinity (kcal/mol)
CC=CC(=[OH+])CCO	O	214.0

### CNCOc1nnno1

ion formed	atom	proton affinity (kcal/mol)
C[NH2+]COc1nnno1	N	205.3